Electron affinities of radicals, calculated (gas phase, 298.15 K, ±2 kJ/mol)

radical: anion | electron affinity (kJ/mol)
F[N]C(=S)Nc1ccco1: F[N-]C(=S)Nc1ccco1 | 311.9
FNC(=S)[N]c1ccco1: FNC(=S)[N-]c1ccco1 | 299.7
N#C[CH]NS(=O)(=O)C[N+](=O)[O-]: N#C[CH-]NS(=O)(=O)C[N+](=O)[O-] | 246.6
N#CC[N]S(=O)(=O)C[N+](=O)[O-]: N#CC[N-]S(=O)(=O)C[N+](=O)[O-] | 418.0
CC(C)[CH]C(=O)c1cccc(C(C)C)c1: CC(C)[CH-]C(=O)c1cccc(C(C)C)c1 | 194.9
CC[N]C(=O)OCN(C)C: CC[N-]C(=O)OCN(C)C | 260.7
C=C(O)C[CH]C(=O)O: C=C(O)C[CH-]C(=O)O | 227.6
C=C(O)CCC([O])=O: C=C(O)CCC(=O)[O-] | 402.6